Calculated tautomers (isolated molecules, 298.15 K, ±0.5 kcal/mol):

{"tautomer_a": "C=C(O)OC1CCCC(Br)N1", "tautomer_b": "CC(=O)OC1CCCC(Br)N1", "delta_h_a_to_b_kcal_per_mol": -29.6, "delta_g_a_to_b_kcal_per_mol": -29.9}
{"tautomer_a": "C=C(O)OC1CCCC(C#N)N1", "tautomer_b": "CC(=O)OC1CCCC(C#N)N1", "delta_h_a_to_b_kcal_per_mol": -26.3, "delta_g_a_to_b_kcal_per_mol": -27.3}